A relaxed molecule, computed positions (Å). Atoms in the order of the SMILES, hydrogens last

C=C[C@@H](C#N)CCO

atom	x (Å)	y (Å)	z (Å)
C1	-0.420	-2.780	0.434
C2	0.423	-1.756	0.333
C3	0.129	-0.434	-0.324
C4	-1.197	-0.421	-0.949
N5	-2.254	-0.392	-1.415
C6	0.247	0.723	0.682
C7	0.109	2.080	0.031
O8	1.167	2.205	-0.911
H9	-1.417	-2.737	0.016
H10	-0.125	-3.689	0.936
H11	1.417	-1.827	0.759
H12	0.859	-0.257	-1.116
H13	1.227	0.654	1.158
H14	-0.511	0.606	1.457
H15	0.176	2.858	0.794
H16	-0.862	2.163	-0.464
H17	1.034	3.005	-1.420

C3 [C@@H]: H12, C4, C6 clockwise seen from C2